# Computed conformers (gas phase, atoms numbered as in the SMILES, hydrogens last, from a machine-learned potential, ±0.4 kJ/mol)

## c1cncc(CCCc2ncsn2)c1

| conformer | shape | ΔE (kJ/mol) |
| --- | --- | --- |
| 1 | C4-C5-C6-C7 -85°; C5-C6-C7-C8 -65°; C6-C7-C8-C9 -65°; C7-C8-C9-N10 -66° | 0.00 |
| 2 | C4-C5-C6-C7 -113°; C5-C6-C7-C8 79°; C6-C7-C8-C9 -61°; C7-C8-C9-N10 -56° | 1.05 |
| 3 | C4-C5-C6-C7 -99°; C5-C6-C7-C8 67°; C6-C7-C8-C9 66°; C7-C8-C9-N10 68° | 2.14 |
| 4 | C4-C5-C6-C7 -83°; C5-C6-C7-C8 -67°; C6-C7-C8-C9 -66°; C7-C8-C9-N10 99° | 2.31 |
| 5 | C4-C5-C6-C7 -100°; C5-C6-C7-C8 68°; C6-C7-C8-C9 68°; C7-C8-C9-N10 -93° | 4.00 |

## c1cncc(CCc2cccc3cnoc23)c1

| conformer | shape | ΔE (kJ/mol) |
| --- | --- | --- |
| 1 | C4-C5-C6-C7 83°; C5-C6-C7-C8 60°; C6-C7-C8-C9 -102° | 0.00 |
| 2 | C4-C5-C6-C7 95°; C5-C6-C7-C8 -62°; C6-C7-C8-C9 99° | 1.10 |
| 3 | C4-C5-C6-C7 -92°; C5-C6-C7-C8 60°; C6-C7-C8-C9 85° | 1.84 |
| 4 | C4-C5-C6-C7 -90°; C5-C6-C7-C8 -180°; C6-C7-C8-C9 -104° | 3.27 |

## c1cncc(CCc2ccns2)c1

| conformer | shape | ΔE (kJ/mol) |
| --- | --- | --- |
| 1 | C4-C5-C6-C7 -86°; C5-C6-C7-C8 -60°; C6-C7-C8-C9 99° | 0.00 |
| 2 | C4-C5-C6-C7 85°; C5-C6-C7-C8 62°; C6-C7-C8-C9 75° | 1.57 |
| 3 | C4-C5-C6-C7 102°; C5-C6-C7-C8 -63°; C6-C7-C8-C9 -79° | 3.07 |
| 4 | C4-C5-C6-C7 -90°; C5-C6-C7-C8 -179°; C6-C7-C8-C9 -90° | 4.53 |